**Conformers, computed (isolated molecules, atoms numbered as in the SMILES, hydrogens last, machine-learned potential, ±0.004 eV)**

C#C[C@]12CC[C@@H](CCc3cncc4[nH]cnc34)C[C@H]1SOC2

conformer: shape | ΔE (eV)
1: C5-C6-C7-C8 -170°; C6-C7-C8-C9 61°; C7-C8-C9-C10 84°; C2 on C3 equatorial; C22 on C3 axial; C7 on C6 equatorial; S20 on C19 equatorial | 0.000
2: C5-C6-C7-C8 -67°; C6-C7-C8-C9 -63°; C7-C8-C9-C10 -84°; C2 on C3 equatorial; C22 on C3 axial; C7 on C6 equatorial; S20 on C19 equatorial | 0.013
3: C5-C6-C7-C8 -63°; C6-C7-C8-C9 -173°; C7-C8-C9-C10 -106°; C2 on C3 equatorial; C22 on C3 axial; C7 on C6 equatorial; S20 on C19 equatorial | 0.069
4: C5-C6-C7-C8 73°; C6-C7-C8-C9 -68°; C7-C8-C9-C10 -70°; C2 on C3 equatorial; C22 on C3 axial; C7 on C6 equatorial; S20 on C19 equatorial | 0.074
5: C5-C6-C7-C8 47°; C6-C7-C8-C9 59°; C7-C8-C9-C10 -119°; C2 on C3 equatorial; C22 on C3 axial; C7 on C6 equatorial; S20 on C19 equatorial | 0.074

C#C[C@]12CC[C@@H](CCc3cncc4[nH]cnc34)C[C@@H]1SOC2

1: C5-C6-C7-C8 166°; C6-C7-C8-C9 -93°; C7-C8-C9-C10 -64°; C2 on C3 axial; C22 on C3 equatorial; C7 on C6 axial; S20 on C19 equatorial | 0.000
2: C5-C6-C7-C8 177°; C6-C7-C8-C9 -173°; C7-C8-C9-C10 -111°; C2 on C3 axial; C22 on C3 equatorial; C7 on C6 axial; S20 on C19 equatorial | 0.007
3: C5-C6-C7-C8 -66°; C6-C7-C8-C9 -61°; C7-C8-C9-C10 -77°; C2 on C3 axial; C22 on C3 equatorial; C7 on C6 axial; S20 on C19 equatorial | 0.032
4: C5-C6-C7-C8 -78°; C6-C7-C8-C9 69°; C7-C8-C9-C10 -122°; C2 on C3 axial; C22 on C3 equatorial; C7 on C6 axial; S20 on C19 equatorial | 0.042
5: C5-C6-C7-C8 179°; C6-C7-C8-C9 172°; C7-C8-C9-C10 103°; C2 on C3 axial; C22 on C3 equatorial; C7 on C6 axial; S20 on C19 equatorial | 0.043

C#C[C@H](O)CO

1: C2-C3-O4-H9 -75°; C2-C3-C5-O6 64°; C3-C5-O6-H12 -68° | 0.000
2: C2-C3-O4-H9 58°; C2-C3-C5-O6 -178°; C3-C5-O6-H12 -55° | 0.011
3: C2-C3-O4-H9 -40°; C2-C3-C5-O6 -180°; C3-C5-O6-H12 -48°; hydrogen bond O6-H···O4 2.30 Å | 0.016
4: C2-C3-O4-H9 38°; C2-C3-C5-O6 62°; C3-C5-O6-H12 51° | 0.050
5: C2-C3-O4-H9 -163°; C2-C3-C5-O6 176°; C3-C5-O6-H12 79°; hydrogen bond O4-H···O6 2.24 Å | 0.073

12
C#C[C@H](O)CO conformer 1, 0.000 eV
C -0.205 -1.148 -2.034
C -0.329 -0.882 -0.865
C -0.426 -0.476 0.549
O -1.641 0.188 0.822
C 0.758 0.418 0.900
O 0.700 1.621 0.155
H -0.123 -1.412 -3.059
H -0.408 -1.365 1.179
H -1.557 1.068 0.441
H 0.682 0.703 1.946
H 1.696 -0.115 0.735
H 0.852 1.400 -0.768

12
C#C[C@H](O)CO conformer 2, 0.011 eV
C 0.213 0.003 2.564
C -0.078 -0.091 1.399
C -0.420 -0.207 -0.021
O -0.039 -1.468 -0.562
C 0.318 0.828 -0.852
O -0.048 0.733 -2.209
H 0.470 0.086 3.591
H -1.495 -0.054 -0.151
H -0.470 -2.161 -0.060
H 1.392 0.682 -0.712
H 0.051 1.826 -0.513
H 0.106 -0.177 -2.474

12
C#C[C@H](O)CO conformer 3, 0.016 eV
C 0.724 -1.985 -1.445
C 0.122 -1.162 -0.802
C -0.552 -0.122 -0.025
O -1.049 0.927 -0.853
C 0.377 0.462 1.031
O -0.288 1.456 1.772
H 1.240 -2.720 -2.012
H -1.429 -0.536 0.472
H -0.391 1.102 -1.531
H 1.270 0.858 0.534
H 0.687 -0.315 1.727
H -0.712 2.036 1.132

12
C#C[C@H](O)CO conformer 4, 0.050 eV
C -0.666 -0.105 2.324
C -0.533 -0.240 1.134
C -0.375 -0.445 -0.308
O 0.677 -1.365 -0.589
C -0.005 0.833 -1.046
O 1.227 1.352 -0.610
H -0.775 0.029 3.371
H -1.318 -0.818 -0.717
H 0.654 -2.061 0.070
H 0.017 0.600 -2.114
H -0.762 1.593 -0.865
H 1.858 0.628 -0.649

CN(C)[C@H]1CC(=O)N(C(N)=O)C1

1: C1-N2-C4-C5 -177°; C6-N8-C9-N10 -5°; N8-C9-N10-H22 178°; hydrogen bond N10-H···O7 1.92 Å | 0.000
2: C1-N2-C4-C5 71°; C6-N8-C9-N10 4°; N8-C9-N10-H22 -2°; hydrogen bond N10-H···O7 1.91 Å | 0.055
3: C1-N2-C4-C5 -50°; C6-N8-C9-N10 -5°; N8-C9-N10-H22 179°; hydrogen bond N10-H···O7 1.91 Å | 0.096
4: C1-N2-C4-C5 -165°; C6-N8-C9-N10 2°; N8-C9-N10-H22 -179°; hydrogen bond N10-H···O7 1.92 Å | 0.099
5: C1-N2-C4-C5 -65°; C6-N8-C9-N10 -7°; N8-C9-N10-H22 177°; hydrogen bond N10-H···O7 1.91 Å | 0.111